Heats of reaction (calculated, isolated molecules, 298.15 K, ±3 kJ/mol)

reaction	type	ΔH (kJ/mol)	ΔG (kJ/mol)
CCCOC(=O)NCCc1ccccc1 + O[N+](=O)[O-] = CCCOC(=O)NCCc1ccccc1[N+](=O)[O-] + O	nitration of the aromatic ring with nitric acid	-123.9	-112.9
CCCOC(=O)NCCc1ccccc1 + C = CCCOC(=O)NCC + Cc1ccccc1	exchange of groups with methane	17.4	0.7
CCCOC(=O)NCCc1ccccc1 + ClCl = CCCOC(=O)NC(Cl)Cc1ccccc1 + Cl	chlorination of a saturated carbon	-124.3	-120.8
CCCOC(=O)NCCc1ccccc1 + O = CCCO + O=C(O)NCCc1ccccc1	hydrolysis of the C(=O)-O bond	18.3	9.5
CCCOC(=O)NCCc1ccccc1 + O = CCCOC(=O)O + NCCc1ccccc1	hydrolysis of the C(=O)-N bond	38.9	29.7
CCCOC(=O)NCCc1ccccc1 + ClCl = CCCOC(=O)NCCc1ccc(Cl)cc1 + Cl	chlorination of the aromatic ring	-123.0	-120.4
CCCOC(=O)NCCc1ccccc1 + C = CCC + COC(=O)NCCc1ccccc1	exchange of groups with methane	24.1	14.8
CCCOC(=O)NCCc1ccccc1 + ClCl = CCC(Cl)OC(=O)NCCc1ccccc1 + Cl	chlorination of a saturated carbon	-128.8	-123.9
CCCOC(=O)NCN + C = CC + CCOC(=O)NCN	exchange of groups with methane	10.7	7.4
CCCOC(=O)NCN + O = CCCOC(=O)O + NCN	hydrolysis of the C(=O)-N bond	37.2	34.3
CCCOC(=O)NCN + O = CCCO + NCNC(=O)O	hydrolysis of the C(=O)-O bond	17.4	11.3
CCCOC(=O)NCN + ClCl = CCCOC(=O)NC(N)Cl + Cl	chlorination of a saturated carbon	-130.0	-126.3
CCCOC(=O)NCN + ClCl = NCNC(=O)OCCCCl + Cl	chlorination of a saturated carbon	-117.5	-115.7
CCCOC(=O)NCN(C)C + O = CCCOC(=O)O + CN(C)CN	hydrolysis of the C(=O)-N bond	35.8	29.4
CCCOC(=O)NCN(C)C + C = CC + CCOC(=O)NCN(C)C	exchange of groups with methane	10.9	7.2
CCCOC(=O)NCN(C)C + ClCl = CCCOC(=O)NC(Cl)N(C)C + Cl	chlorination of a saturated carbon	-138.6	-136.7
CCCOC(=O)NCN(C)C + O = CCCO + CN(C)CNC(=O)O	hydrolysis of the C(=O)-O bond	19.7	11.9
CCCOC(=O)NCN(C)C + ClCl = CCCOC(=O)NCN(C)CCl + Cl	chlorination of a saturated carbon	-146.4	-142.7
CCCOC(=O)NCNC(C)=O + O = CC(=O)O + CCCOC(=O)NCN	hydrolysis of the C(=O)-N bond	25.4	18.1
CCCOC(=O)NCNC(C)=O + ClCl = CCCOC(=O)NC(Cl)NC(C)=O + Cl	chlorination of a saturated carbon	-118.7	-115.0
CCCOC(=O)NCNC(C)=O + O = CC(=O)NCNC(=O)O + CCCO	hydrolysis of the C(=O)-O bond	18.0	10.5
CCCOC(=O)NCNC(C)=O + C = CCC + COC(=O)NCNC(C)=O	exchange of groups with methane	23.3	14.9
CCCOC(=O)NCNC(C)=O + ClCl = CCC(Cl)OC(=O)NCNC(C)=O + Cl	chlorination of a saturated carbon	-131.2	-127.5
CCCOC(=O)NCNC(C)=O + C = CC + CCCOC(=O)NCNC=O	exchange of groups with methane	38.7	37.0
CCCOC(=O)NCO = CCCOC(=O)NC=O + [H][H]	loss of hydrogen from the alcohol	38.8	2.6
CCCOC(=O)NCO + O = CCCOC(=O)O + NCO	hydrolysis of the C(=O)-N bond	34.7	28.9
CCCOC(=O)NCO + ClCl = CCC(Cl)OC(=O)NCO + Cl	chlorination of a saturated carbon	-131.2	-127.8
CCCOC(=O)NCO + ClCl = CC(Cl)COC(=O)NCO + Cl	chlorination of a saturated carbon	-127.1	-121.2
CCCOC(=O)NCO + C = CC + CCOC(=O)NCO	exchange of groups with methane	10.5	7.4
CCCOC(=O)NCO + O = CCCO + O=C(O)NCO	hydrolysis of the C(=O)-O bond	18.2	12.4
CCCOC(=O)NCOC + O = CCCOC(=O)O + COCN	hydrolysis of the C(=O)-N bond	29.3	22.9
CCCOC(=O)NCOC + C = CCC + COCNC(=O)OC	exchange of groups with methane	23.3	15.2
CCCOC(=O)NCOC + ClCl = CCCOC(=O)NC(Cl)OC + Cl	chlorination of a saturated carbon	-132.1	-130.8
CCCOC(=O)NCOC + ClCl = COCNC(=O)OCCCCl + Cl	chlorination of a saturated carbon	-116.2	-110.6
CCCOC(=O)NCOC + O = CCCO + COCNC(=O)O	hydrolysis of the C(=O)-O bond	18.0	11.1